**Conformers of COC(=O)c1ccc2ccc(N)cc2n1 (computed, isolated molecules, atoms numbered as in the SMILES, hydrogens last, machine-learned potential, ±0.4 kJ/mol)**

conformer: shape | relative energy (kJ/mol)
- 1: C1-O2-C3-O4 0°; O2-C3-C5-C6 180°; C10-C11-N12-H23 -29° | 0.00
- 2: C1-O2-C3-O4 0°; O2-C3-C5-C6 -1°; C10-C11-N12-H23 -30° | 5.74
- 3: C1-O2-C3-O4 167°; O2-C3-C5-C6 144°; C10-C11-N12-H23 -162° | 29.60